## Fish of single atoms of Mg, Mg15, calculated

Start (Å):
Mg (5.60, 0.15, 0.10); Mg (3.89, 0.93, 0.01); Mg (2.06, 1.79, -0.03); Mg (0.36, 2.68, 0.01); Mg (-1.28, 1.75, -0.03); Mg (-2.71, 0.47, 0.15); Mg (-4.16, -0.93, 0.07); Mg (-5.66, -1.99, -0.03); Mg (-5.66, -0.03, -0.00); Mg (-5.57, 2.04, -0.00); Mg (-4.21, 0.87, -0.01); Mg (-1.18, -1.64, 0.03); Mg (0.28, -2.68, 0.07); Mg (2.09, -1.80, -0.00); Mg (3.83, -0.79, -0.06)

Relaxed: Mg15
Energy released: 1533 kcal/mol, ±2%

Relaxed positions (Å):
Mg (4.46, 0.41, 0.21); Mg (2.67, 2.35, 1.49); Mg (2.02, 1.57, -1.30); Mg (0.33, 3.78, 0.12); Mg (-1.32, 1.88, -1.68); Mg (-2.26, -0.02, 2.95); Mg (-2.56, -3.15, -1.08); Mg (-5.60, -2.52, -1.30); Mg (-3.98, -1.45, 1.05); Mg (-3.22, 1.63, 0.62); Mg (-3.38, -0.26, -1.77); Mg (-0.41, -1.01, -1.60); Mg (-0.90, -2.08, 1.19); Mg (-0.15, 0.87, 1.03); Mg (1.97, -1.19, 0.35)

Heated to 2200 K, 1.5 ps at each temperature: Mg8, 2 Mg2 and 3 Mg

---

## Ladder of single atoms of Cl and Na, Na8Cl8

Start (Å):
Na (-0.01, 2.55, -0.00); Na (-0.01, 5.18, 0.00); Na (-0.06, 7.64, 0.08); Na (0.08, 10.15, 0.05); Na (0.08, 12.62, 0.01); Na (-0.12, 15.14, -0.02); Cl (5.29, -0.06, 0.03); Cl (5.25, 2.54, -0.01); Cl (5.30, 4.99, -0.09); Cl (5.36, 7.57, 0.12); Cl (5.29, 10.13, -0.06); Cl (5.38, 12.57, 0.01); Cl (5.25, 15.13, 0.05); Na (2.65, 2.92, 0.01); Cl (2.67, 7.96, 0.07); Na (2.74, 12.96, -0.07)

Relaxed: Na8Cl8
Energy released: 2905 kJ/mol, ±2%

Relaxed positions (Å):
Na (2.32, 4.20, 0.78); Na (1.38, 6.31, -1.70); Na (-0.36, 6.49, 1.20); Na (3.70, 8.34, 2.02); Na (1.40, 9.94, -0.74); Na (3.95, 13.05, 1.26); Cl (3.62, 4.80, -1.37); Cl (5.96, 8.35, 0.74); Cl (2.05, 6.37, 2.30); Cl (-0.01, 4.42, -0.28); Cl (3.30, 8.66, -1.98); Cl (2.77, 10.77, 1.37); Cl (5.35, 12.90, -0.77); Na (5.08, 6.86, -1.19); Cl (-0.39, 8.17, -0.77); Na (5.01, 10.36, -0.71)

---

## Snake of single atoms of C, H, N and O, CH3N5O2

Start (Å):
C 0.02 -0.07 0.04
N 1.71 1.60 -0.09
H 2.53 0.86 -0.10
H 3.23 -0.16 0.04
O 3.92 -1.32 -0.05
N 5.08 -1.71 -0.08
O 5.79 -0.84 0.06
H 6.58 0.41 -0.02
N 7.23 1.39 0.02
N 8.35 1.54 -0.03
N 9.14 0.62 0.06

Relaxed: HNO2, HN3 and CHN
Energy released: 16.0 eV, ±2%

---

## Snake of single atoms of N, N12

Start (Å):
N (0.00, -0.03, -0.04); N (0.68, 1.18, 0.07); N (1.68, 1.89, 0.01); N (2.79, 0.94, -0.05); N (3.52, -0.15, -0.08); N (4.27, -1.31, -0.03); N (5.35, -1.70, 0.02); N (6.31, -0.73, 0.12); N (6.96, 0.34, -0.05); N (7.72, 1.41, -0.01); N (8.93, 1.59, 0.05); N (9.75, 0.57, 0.03)

Relaxed: 2 N3 and 3 N2
Energy released: 1936 kJ/mol, ±2%

Relaxed positions (Å):
N (-3.28, 0.68, 0.52); N (-2.69, 1.69, 0.60); N (-2.09, 2.70, 0.69); N (2.70, 0.50, 0.26); N (2.67, -0.68, 0.32); N (2.65, -1.85, 0.37); N (6.05, -1.40, 0.46); N (5.87, -0.50, 1.07); N (8.15, 0.95, -1.27); N (8.71, 1.89, -1.14); N (14.64, 0.50, -1.18); N (14.56, -0.48, -0.68)

Heated to 2200 K, 1.5 ps at each temperature: 6 N2

---

## Spring of single atoms of H and Li, H12Li12

Start (Å):
Li 2.08 1.55 0.29
H 0.68 2.31 0.69
Li -0.84 2.45 0.91
H -2.12 1.28 1.39
Li -2.33 -0.15 1.73
H -1.79 -1.74 2.04
Li -0.54 -2.54 2.46
H 1.10 -2.17 2.74
Li 2.21 -1.17 3.09
H 2.41 0.47 3.37
Li 1.71 1.88 3.74
H 0.22 2.42 3.97
Li -1.25 2.13 4.44
H -2.27 0.91 4.73
Li -2.46 -0.68 5.03
H -1.42 -1.94 5.44
Li -0.08 -2.52 5.71
H 1.52 -2.08 6.18
Li 2.30 -0.77 6.39
H 2.39 0.74 6.65
Li 1.42 2.08 7.08
H -0.15 2.43 7.49
Li -1.70 1.83 7.74
H -2.61 0.49 8.07

Relaxed: H12Li12
Energy released: 6.7 eV, ±2%

Heated to 2200 K, 1.5 ps at each temperature: H3Li5, H3Li3, H3Li2, H2Li2 and H

---

## Stick-man of single atoms of H, O and S, H12S3O4

Start (Å):
H 1.42 0.03 -0.00
H 0.82 1.24 -0.09
H -0.74 1.22 -0.08
H -1.55 0.09 -0.06
H -0.76 -1.39 -0.02
H 0.78 -1.25 -0.03
S 0.00 -2.83 -0.00
S -0.02 -4.34 -0.06
S -0.04 -5.82 -0.11
O -3.44 -2.80 -0.00
O -1.96 -2.82 -0.04
O 2.05 -2.42 0.01
O 3.50 -2.23 0.01
H -2.35 -9.59 -0.00
H -1.67 -8.57 -0.02
H -1.05 -7.43 -0.02
H 1.07 -7.61 0.02
H 1.64 -8.69 -0.12
H 2.45 -9.78 0.05

Relaxed: H2S, HS2, 4 H2, 2 O2 (oxygen) and H
Energy released: 3042 kJ/mol, ±2%